**Conformers (calculated, gas phase, atoms numbered as in the SMILES, hydrogens last, from a machine-learned potential, ±0.4 kJ/mol)**

**CC(=O)OCC(=O)c1cccc(S)c1**

conformer,shape,relative energy (kJ/mol)
1,C1-C2-O4-C5 -172°; C2-O4-C5-C6 74°; O4-C5-C6-O7 1°; C5-C6-C8-C9 -1°; C11-C12-S13-H23 177°,0.00
2,C1-C2-O4-C5 -172°; C2-O4-C5-C6 75°; O4-C5-C6-O7 -1°; C5-C6-C8-C9 0°; C11-C12-S13-H23 2°,1.32
3,C1-C2-O4-C5 -171°; C2-O4-C5-C6 74°; O4-C5-C6-O7 0°; C5-C6-C8-C9 178°; C11-C12-S13-H23 -2°,1.72
4,C1-C2-O4-C5 172°; C2-O4-C5-C6 -75°; O4-C5-C6-O7 0°; C5-C6-C8-C9 178°; C11-C12-S13-H23 174°,2.08

**C=C[C@@H](O/C=C/CF)C(C)=O**

conformer,shape,relative energy (kJ/mol)
1,C1-C2-C3-O4 -4°; C2-C3-O4-C5 -169°; C3-O4-C5-C6 -2°; C5-C6-C7-F8 1°; C2-C3-C9-C10 -87°,0.00
2,C1-C2-C3-O4 -5°; C2-C3-O4-C5 -77°; C3-O4-C5-C6 175°; C5-C6-C7-F8 112°; C2-C3-C9-C10 -101°,2.47
3,C1-C2-C3-O4 143°; C2-C3-O4-C5 -171°; C3-O4-C5-C6 -1°; C5-C6-C7-F8 1°; C2-C3-C9-C10 -81°,4.13
4,C1-C2-C3-O4 -154°; C2-C3-O4-C5 -168°; C3-O4-C5-C6 -2°; C5-C6-C7-F8 1°; C2-C3-C9-C10 -85°,4.24
5,C1-C2-C3-O4 -6°; C2-C3-O4-C5 -83°; C3-O4-C5-C6 8°; C5-C6-C7-F8 0°; C2-C3-C9-C10 -101°,5.22